## Isomers of C12H18FN3O (calculated, isolated molecules, 298.15 K, from a machine-learned potential, ±1.1 kJ/mol)

isomer: relative enthalpy (kJ/mol)
NC[C@]1(N)[C@H](CNc2ccccc2)OC[C@@H]1F: 1.4
NC[C@@]1(N)[C@H](CNc2ccccc2)OC[C@@H]1F: 0.0
NC[C@@]1(N)[C@@H](F)CO[C@@H]1CNc1ccccc1: 1.4
NC[C@@]1(N)[C@H](F)CO[C@H]1CNc1ccccc1: 0.0